**Electron affinities of radicals, computed (gas phase, 298.15 K, from a machine-learned potential, ±1.9 kJ/mol)**

| radical | anion | electron affinity (kJ/mol) |
| --- | --- | --- |
| [CH2]C(=O)NCSCF | [CH2-]C(=O)NCSCF | 194.7 |
| CC(=O)[N]CSCF | CC(=O)[N-]CSCF | 303.9 |